Conformers (computed, isolated molecules, atoms numbered as in the SMILES, hydrogens last, from a machine-learned potential, ±0.004 eV)

**CN(CC(N)=O)C(=O)CCC(=O)O**

| conformer | shape | relative energy (eV) |
| --- | --- | --- |
| 1 | C1-N2-C3-C4 83°; N2-C3-C4-N5 22°; C3-C4-N5-H19 174°; C1-N2-C7-O8 3°; N2-C7-C9-C10 152°; hydrogen bond N5-H···O12 2.07 Å | 0.000 |
| 2 | C1-N2-C3-C4 79°; N2-C3-C4-N5 73°; C3-C4-N5-H19 -8°; C1-N2-C7-O8 -168°; N2-C7-C9-C10 -175°; hydrogen bond N5-H···O8 2.09 Å | 0.038 |
| 3 | C1-N2-C3-C4 -82°; N2-C3-C4-N5 -75°; C3-C4-N5-H19 175°; C1-N2-C7-O8 168°; N2-C7-C9-C10 -178°; hydrogen bond N5-H···O8 2.07 Å | 0.087 |

**CN(CC(N)=O)C(=O)CCl**

| conformer | shape | relative energy (eV) |
| --- | --- | --- |
| 1 | C1-N2-C3-C4 87°; N2-C3-C4-N5 78°; C3-C4-N5-H16 -9°; C1-N2-C7-O8 -171°; N2-C7-C9-Cl10 62°; hydrogen bond N5-H···O8 2.08 Å | 0.000 |
| 2 | C1-N2-C3-C4 83°; N2-C3-C4-N5 76°; C3-C4-N5-H16 -173°; C1-N2-C7-O8 -169°; N2-C7-C9-Cl10 -79°; hydrogen bond N5-H···O8 2.08 Å | 0.003 |
| 3 | C1-N2-C3-C4 80°; N2-C3-C4-N5 77°; C3-C4-N5-H16 -174°; C1-N2-C7-O8 -166°; N2-C7-C9-Cl10 176°; hydrogen bond N5-H···O8 2.09 Å | 0.093 |

**CN(CC(N)=O)C(=O)CP(C)C**

| conformer | shape | relative energy (eV) |
| --- | --- | --- |
| 1 | C1-N2-C3-C4 89°; N2-C3-C4-N5 75°; C3-C4-N5-H18 -7°; C1-N2-C7-O8 -173°; N2-C7-C9-P10 -83°; hydrogen bond N5-H···O8 2.04 Å | 0.000 |
| 2 | C1-N2-C3-C4 87°; N2-C3-C4-N5 78°; C3-C4-N5-H18 -8°; C1-N2-C7-O8 -171°; N2-C7-C9-P10 -99°; hydrogen bond N5-H···O8 2.06 Å | 0.001 |
| 3 | C1-N2-C3-C4 83°; N2-C3-C4-N5 75°; C3-C4-N5-H18 -174°; C1-N2-C7-O8 -170°; N2-C7-C9-P10 77°; hydrogen bond N5-H···O8 2.06 Å | 0.006 |
| 4 | C1-N2-C3-C4 85°; N2-C3-C4-N5 78°; C3-C4-N5-H18 -10°; C1-N2-C7-O8 -170°; N2-C7-C9-P10 92°; hydrogen bond N5-H···O8 2.05 Å | 0.027 |
| 5 | C1-N2-C3-C4 81°; N2-C3-C4-N5 76°; C3-C4-N5-H18 -7°; C1-N2-C7-O8 -168°; N2-C7-C9-P10 95°; hydrogen bond N5-H···O8 2.06 Å | 0.032 |